Computed reaction thermochemistry (isolated molecules, 298.15 K, ±3 kJ/mol)

reaction,ΔH (kJ/mol),Gibbs energy of reaction (kJ/mol),log10 K
CNc1coc(CO)n1 + C = CNc1coc(C)n1 + CO,15.6,7.0,-1.2
CNc1coc(CO)n1 = CNc1coc(C=O)n1 + [H][H],81.0,46.8,-8.2
CNc1coc(CO)n1 + ClCl = OCc1nc(NCCl)co1 + Cl,-132.6,-129.9,22.8
CNc1coc(CO)n1 + ClCl = CNc1nc(CO)oc1Cl + Cl,-100.9,-101.1,17.7